# Interaction energies, calculated (isolated molecules, molecules kept rigid in the shapes that they have in contact, zero with the same shapes far apart, machine-learned potential, ±0.1 kcal/mol)

## O=C(O)CCCl and CNC, H···N

distance (Å): energy (kcal/mol)
1.27: -4.3
1.47: -14.0
1.67: -16.0
1.87: -14.9
2.07: -12.8
2.37: -9.5
2.67: -6.7
3.17: -3.8
3.67: -2.2
4.67: -0.9
5.67: -0.4
7.67: -0.1

## O=C(O)NO and C=C, N···C

2.94: -1.4
3.14: -3.2
3.34: -3.6
3.54: -3.4
3.74: -3.0
4.04: -2.2
4.34: -1.6
4.84: -0.9
5.34: -0.6
6.34: -0.2
7.34: -0.1
9.34: 0.0

## N#CCN=C=N and Fc1ccccc1, C···C

2.84: -3.4
3.04: -6.3
3.24: -7.0
3.44: -6.6
3.64: -5.8
3.94: -4.6
4.24: -3.4
4.74: -2.1
5.24: -1.3
6.24: -0.6
7.24: -0.3
9.24: -0.1

## CC=O and CCCC, O···C

3.07: -1.0
3.27: -1.8
3.47: -2.0
3.67: -1.9
3.87: -1.6
4.17: -1.3
4.47: -0.9
4.97: -0.6
5.47: -0.3
6.47: -0.1
7.47: -0.1
9.47: 0.0